# Computed reaction enthalpies from bond strengths (isolated molecules, 298.15 K, bond dissociation enthalpies in kcal/mol, ±0.5 kcal/mol)

CCC(C)OC(F)(F)F + chloromethane (CCl) → propane (CCC) + CC(Cl)OC(F)(F)F; broken C-C in CCC(C)OC(F)(F)F 89.6, C-Cl in chloromethane (CCl) 83.6; formed C-C in propane (CCC) 89.0, C-Cl in CC(Cl)OC(F)(F)F 82.5; ΔH 173.2 - 171.5 = 1.7 kcal/mol

C=C(C)C=CC(C)=O + bromine (BrBr) → C=C(Br)C=CC(C)=O + bromomethane (CBr); broken C-C in C=C(C)C=CC(C)=O 90.1, Br-Br in bromine (BrBr) 46.0; formed C-Br in C=C(Br)C=CC(C)=O 68.0, C-Br in bromomethane (CBr) 70.2; ΔH 136.1 - 138.2 = -2.1 kcal/mol

C=C(C)C(=C)C + hydrogen peroxide (OO) → C=C(C)C(C)=CO + water (O); broken C-H in C=C(C)C(=C)C 111.7, O-O in hydrogen peroxide (OO) 50.1; formed C-O in C=C(C)C(C)=CO 108.9, H-O in water (O) 118.6; ΔH 161.8 - 227.5 = -65.7 kcal/mol

CC#CC1COC1=O + hydrogen chloride (Cl) → O=C1OCC1Cl + propyne (C#CC); broken C-C in CC#CC1COC1=O 122.3, Cl-H in hydrogen chloride (Cl) 103.0; formed C-Cl in O=C1OCC1Cl 79.6, C-H in propyne (C#CC) 133.4; ΔH 225.3 - 213.0 = 12.3 kcal/mol